Computed geometry (gas phase, Å, at the energy minimum):

N=C/C=C\C(F)F, C4H5F2N

12
N=C/C=C\C(F)F C4H5F2N
N -0.556 -0.763 2.517
C -0.444 -0.583 1.257
C 0.501 0.419 0.768
C 0.706 0.755 -0.511
C 0.006 0.172 -1.686
F 0.919 -0.378 -2.532
F -0.616 1.164 -2.379
H -1.248 -1.483 2.713
H -1.028 -1.147 0.531
H 1.064 0.916 1.546
H 1.432 1.516 -0.766
H -0.736 -0.588 -1.459

Rotational constants (GHz): 6.327, 1.209, 1.180

N=C/C=C/[C@H]1CO1, C5H7NO

14
N=C/C=C/[C@H]1CO1 C5H7NO
N 2.862 -1.513 1.385
C 1.813 -0.787 1.340
C 1.015 -0.482 0.155
C -0.084 0.279 0.210
C -0.916 0.587 -0.961
C -2.357 0.819 -0.817
O -1.463 1.912 -1.004
H 3.082 -1.870 0.454
H 1.470 -0.343 2.274
H 1.346 -0.901 -0.790
H -0.405 0.708 1.153
H -0.552 0.226 -1.916
H -2.803 0.756 0.168
H -3.009 0.608 -1.654

Rotational constants (GHz): 14.316, 1.000, 0.996

N=C/C=C\[C@H]1CO1, C5H7NO

14
N=C/C=C\[C@H]1CO1 C5H7NO
N 1.897 1.127 2.358
C 1.050 0.560 1.585
C 1.334 0.451 0.159
C 0.512 -0.074 -0.762
C -0.831 -0.629 -0.525
C -1.869 -0.493 -1.552
O -1.188 -1.730 -1.375
H 1.559 1.119 3.318
H 0.111 0.144 1.953
H 2.296 0.843 -0.142
H 0.832 -0.107 -1.796
H -1.159 -0.752 0.498
H -1.633 0.033 -2.468
H -2.909 -0.491 -1.252

Rotational constants (GHz): 9.787, 1.173, 1.126

N=C/C=C/CCl, C4H6ClN

12
N=C/C=C/CCl C4H6ClN
N -2.709 0.103 -0.916
C -1.684 0.525 -0.281
C -0.427 -0.211 -0.331
C 0.671 0.212 0.304
C 1.968 -0.509 0.254
Cl 2.488 -0.972 1.908
H -3.498 0.728 -0.772
H -1.687 1.435 0.324
H -0.427 -1.125 -0.913
H 0.642 1.124 0.890
H 1.897 -1.424 -0.326
H 2.765 0.115 -0.142

Rotational constants (GHz): 13.524, 0.938, 0.921